# Tautomers (calculated, gas phase, 298.15 K, from a machine-learned potential, ±0.4 kcal/mol)

{"tautomer_a": "CC(CF)CC(N)=O", "tautomer_b": "CC(CF)CC(=N)O", "delta_h_a_to_b_kcal_per_mol": 11.9, "delta_g_a_to_b_kcal_per_mol": 12.6}
{"tautomer_a": "CC(CF)CC(N)=O", "tautomer_b": "CC(C=C(N)O)CF", "delta_h_a_to_b_kcal_per_mol": 23.9, "delta_g_a_to_b_kcal_per_mol": 24.9}